# Bond strengths, computed (isolated molecules, 298.15 K, from a machine-learned potential, ±0.02 eV)

## CC(C)c1ccc(S)nc1

{"bond": "C-H", "radicals_formed": "CC(C)c1c[c]c(S)nc1 + [H] (hydrogen atom)", "bond_dissociation_enthalpy_ev": 4.909}
{"bond": "C-H", "radicals_formed": "CC(C)c1[c]cc(S)nc1 + [H] (hydrogen atom)", "bond_dissociation_enthalpy_ev": 4.837}
{"bond": "C-H", "radicals_formed": "CC(C)c1[c]nc(S)cc1 + [H] (hydrogen atom)", "bond_dissociation_enthalpy_ev": 4.644}
{"bond": "C-C", "radicals_formed": "C[CH]C (isopropyl radical) + Sc1cc[c]cn1", "bond_dissociation_enthalpy_ev": 4.442}
{"bond": "C-H", "radicals_formed": "[CH2]C(C)c1ccc(S)nc1 + [H] (hydrogen atom)", "bond_dissociation_enthalpy_ev": 4.408}
{"bond": "C-H", "radicals_formed": "C[C](C)c1ccc(S)nc1 + [H] (hydrogen atom)", "bond_dissociation_enthalpy_ev": 3.759}
{"bond": "S-H", "radicals_formed": "CC(C)c1ccc([S])nc1 + [H] (hydrogen atom)", "bond_dissociation_enthalpy_ev": 3.703}
{"bond": "C-S", "radicals_formed": "CC(C)c1cc[c]nc1 + [SH] (sulfanyl radical)", "bond_dissociation_enthalpy_ev": 3.688}
{"bond": "C-C", "radicals_formed": "[CH3] (methyl radical) + C[CH]c1ccc(S)nc1", "bond_dissociation_enthalpy_ev": 3.305}

## CC(C)c1ccc([N+](=O)[O-])cn1

{"bond": "C-H", "radicals_formed": "CC(C)c1c[c]c([N+](=O)[O-])cn1 + [H] (hydrogen atom)", "bond_dissociation_enthalpy_ev": 4.985}
{"bond": "C-H", "radicals_formed": "CC(C)c1[c]cc([N+](=O)[O-])cn1 + [H] (hydrogen atom)", "bond_dissociation_enthalpy_ev": 4.920}
{"bond": "C-H", "radicals_formed": "CC(C)c1ccc([N+](=O)[O-])[c]n1 + [H] (hydrogen atom)", "bond_dissociation_enthalpy_ev": 4.713}
{"bond": "C-H", "radicals_formed": "[CH2]C(C)c1ccc([N+](=O)[O-])cn1 + [H] (hydrogen atom)", "bond_dissociation_enthalpy_ev": 4.433}
{"bond": "C-C", "radicals_formed": "C[CH]C (isopropyl radical) + O=[N+]([O-])c1cc[c]nc1", "bond_dissociation_enthalpy_ev": 4.325}
{"bond": "C-H", "radicals_formed": "C[C](C)c1ccc([N+](=O)[O-])cn1 + [H] (hydrogen atom)", "bond_dissociation_enthalpy_ev": 3.692}
{"bond": "C-C", "radicals_formed": "[CH3] (methyl radical) + C[CH]c1ccc([N+](=O)[O-])cn1", "bond_dissociation_enthalpy_ev": 3.306}
{"bond": "C-N", "radicals_formed": "CC(C)c1cc[c]cn1 + O=[N+][O-]", "bond_dissociation_enthalpy_ev": 3.160}

## CCc1ccc(-c2ccccc2)cn1

{"bond": "C-C", "radicals_formed": "CCc1cc[c]cn1 + [c]1ccccc1 (phenyl radical)", "bond_dissociation_enthalpy_ev": 5.147}
{"bond": "C-H", "radicals_formed": "CCc1ccc(-c2cc[c]cc2)cn1 + [H] (hydrogen atom)", "bond_dissociation_enthalpy_ev": 4.901}
{"bond": "C-H", "radicals_formed": "CCc1ccc(-c2c[c]ccc2)cn1 + [H] (hydrogen atom)", "bond_dissociation_enthalpy_ev": 4.884}
{"bond": "C-H", "radicals_formed": "CCc1[c]cc(-c2ccccc2)cn1 + [H] (hydrogen atom)", "bond_dissociation_enthalpy_ev": 4.881}
{"bond": "C-H", "radicals_formed": "CCc1ccc(-c2[c]cccc2)cn1 + [H] (hydrogen atom)", "bond_dissociation_enthalpy_ev": 4.880}
{"bond": "C-H", "radicals_formed": "CCc1c[c]c(-c2ccccc2)cn1 + [H] (hydrogen atom)", "bond_dissociation_enthalpy_ev": 4.848}
{"bond": "C-H", "radicals_formed": "CCc1ccc(-c2ccccc2)[c]n1 + [H] (hydrogen atom)", "bond_dissociation_enthalpy_ev": 4.604}
{"bond": "C-H", "radicals_formed": "[CH2]Cc1ccc(-c2ccccc2)cn1 + [H] (hydrogen atom)", "bond_dissociation_enthalpy_ev": 4.417}
{"bond": "C-C", "radicals_formed": "[CH2]C (ethyl radical) + [c]1ccc(-c2ccccc2)cn1", "bond_dissociation_enthalpy_ev": 4.306}
{"bond": "C-H", "radicals_formed": "C[CH]c1ccc(-c2ccccc2)cn1 + [H] (hydrogen atom)", "bond_dissociation_enthalpy_ev": 3.767}
{"bond": "C-C", "radicals_formed": "[CH3] (methyl radical) + [CH2]c1ccc(-c2ccccc2)cn1", "bond_dissociation_enthalpy_ev": 3.393}

## CCc1ccc(-c2ccccc2)nc1

{"bond": "C-C", "radicals_formed": "CCc1cc[c]nc1 + [c]1ccccc1 (phenyl radical)", "bond_dissociation_enthalpy_ev": 4.954}
{"bond": "C-H", "radicals_formed": "CCc1ccc(-c2cc[c]cc2)nc1 + [H] (hydrogen atom)", "bond_dissociation_enthalpy_ev": 4.893}
{"bond": "C-H", "radicals_formed": "CCc1ccc(-c2c[c]ccc2)nc1 + [H] (hydrogen atom)", "bond_dissociation_enthalpy_ev": 4.878}
{"bond": "C-H", "radicals_formed": "CCc1[c]cc(-c2ccccc2)nc1 + [H] (hydrogen atom)", "bond_dissociation_enthalpy_ev": 4.844}
{"bond": "C-H", "radicals_formed": "CCc1c[c]c(-c2ccccc2)nc1 + [H] (hydrogen atom)", "bond_dissociation_enthalpy_ev": 4.829}
{"bond": "C-H", "radicals_formed": "CCc1ccc(-c2[c]cccc2)nc1 + [H] (hydrogen atom)", "bond_dissociation_enthalpy_ev": 4.826}
{"bond": "C-H", "radicals_formed": "CCc1[c]nc(-c2ccccc2)cc1 + [H] (hydrogen atom)", "bond_dissociation_enthalpy_ev": 4.615}
{"bond": "C-C", "radicals_formed": "[CH2]C (ethyl radical) + [c]1ccc(-c2ccccc2)nc1", "bond_dissociation_enthalpy_ev": 4.484}
{"bond": "C-H", "radicals_formed": "[CH2]Cc1ccc(-c2ccccc2)nc1 + [H] (hydrogen atom)", "bond_dissociation_enthalpy_ev": 4.417}
{"bond": "C-H", "radicals_formed": "C[CH]c1ccc(-c2ccccc2)nc1 + [H] (hydrogen atom)", "bond_dissociation_enthalpy_ev": 3.747}
{"bond": "C-C", "radicals_formed": "[CH3] (methyl radical) + [CH2]c1ccc(-c2ccccc2)nc1", "bond_dissociation_enthalpy_ev": 3.328}

## CCc1ccc(C#N)nc1

{"bond": "C-C", "radicals_formed": "CCc1cc[c]nc1 + [C]#N", "bond_dissociation_enthalpy_ev": 5.497}
{"bond": "C-H", "radicals_formed": "CCc1c[c]c(C#N)nc1 + [H] (hydrogen atom)", "bond_dissociation_enthalpy_ev": 4.955}
{"bond": "C-H", "radicals_formed": "CCc1[c]cc(C#N)nc1 + [H] (hydrogen atom)", "bond_dissociation_enthalpy_ev": 4.883}
{"bond": "C-H", "radicals_formed": "CCc1[c]nc(C#N)cc1 + [H] (hydrogen atom)", "bond_dissociation_enthalpy_ev": 4.669}
{"bond": "C-C", "radicals_formed": "[CH2]C (ethyl radical) + N#Cc1cc[c]cn1", "bond_dissociation_enthalpy_ev": 4.519}
{"bond": "C-H", "radicals_formed": "[CH2]Cc1ccc(C#N)nc1 + [H] (hydrogen atom)", "bond_dissociation_enthalpy_ev": 4.417}
{"bond": "C-H", "radicals_formed": "C[CH]c1ccc(C#N)nc1 + [H] (hydrogen atom)", "bond_dissociation_enthalpy_ev": 3.758}
{"bond": "C-C", "radicals_formed": "[CH3] (methyl radical) + [CH2]c1ccc(C#N)nc1", "bond_dissociation_enthalpy_ev": 3.355}

## CCc1ccc(C(=O)O)cn1

{"bond": "C-H", "radicals_formed": "CCc1c[c]c(C(=O)O)cn1 + [H] (hydrogen atom)", "bond_dissociation_enthalpy_ev": 4.914}
{"bond": "C-H", "radicals_formed": "CCc1[c]cc(C(=O)O)cn1 + [H] (hydrogen atom)", "bond_dissociation_enthalpy_ev": 4.906}
{"bond": "O-H", "radicals_formed": "CCc1ccc(C([O])=O)cn1 + [H] (hydrogen atom)", "bond_dissociation_enthalpy_ev": 4.778}
{"bond": "C-O", "radicals_formed": "CCc1ccc([C]=O)cn1 + [OH] (hydroxyl radical)", "bond_dissociation_enthalpy_ev": 4.760}
{"bond": "C-H", "radicals_formed": "CCc1ccc(C(=O)O)[c]n1 + [H] (hydrogen atom)", "bond_dissociation_enthalpy_ev": 4.678}
{"bond": "C-C", "radicals_formed": "CCc1cc[c]cn1 + O=[C]O", "bond_dissociation_enthalpy_ev": 4.657}
{"bond": "C-H", "radicals_formed": "[CH2]Cc1ccc(C(=O)O)cn1 + [H] (hydrogen atom)", "bond_dissociation_enthalpy_ev": 4.433}
{"bond": "C-C", "radicals_formed": "[CH2]C (ethyl radical) + O=C(O)c1cc[c]nc1", "bond_dissociation_enthalpy_ev": 4.325}
{"bond": "C-H", "radicals_formed": "C[CH]c1ccc(C(=O)O)cn1 + [H] (hydrogen atom)", "bond_dissociation_enthalpy_ev": 3.762}
{"bond": "C-C", "radicals_formed": "[CH3] (methyl radical) + [CH2]c1ccc(C(=O)O)cn1", "bond_dissociation_enthalpy_ev": 3.408}

## CCc1ccc(C(=O)O)nc1

{"bond": "C-H", "radicals_formed": "CCc1c[c]c(C(=O)O)nc1 + [H] (hydrogen atom)", "bond_dissociation_enthalpy_ev": 5.011}
{"bond": "C-O", "radicals_formed": "CCc1ccc([C]=O)nc1 + [OH] (hydroxyl radical)", "bond_dissociation_enthalpy_ev": 4.895}
{"bond": "O-H", "radicals_formed": "CCc1ccc(C([O])=O)nc1 + [H] (hydrogen atom)", "bond_dissociation_enthalpy_ev": 4.888}
{"bond": "C-H", "radicals_formed": "CCc1[c]cc(C(=O)O)nc1 + [H] (hydrogen atom)", "bond_dissociation_enthalpy_ev": 4.878}
{"bond": "C-H", "radicals_formed": "CCc1[c]nc(C(=O)O)cc1 + [H] (hydrogen atom)", "bond_dissociation_enthalpy_ev": 4.714}
{"bond": "C-C", "radicals_formed": "[CH2]C (ethyl radical) + O=C(O)c1cc[c]cn1", "bond_dissociation_enthalpy_ev": 4.527}
{"bond": "C-C", "radicals_formed": "CCc1cc[c]nc1 + O=[C]O", "bond_dissociation_enthalpy_ev": 4.484}
{"bond": "C-H", "radicals_formed": "[CH2]Cc1ccc(C(=O)O)nc1 + [H] (hydrogen atom)", "bond_dissociation_enthalpy_ev": 4.419}
{"bond": "C-H", "radicals_formed": "C[CH]c1ccc(C(=O)O)nc1 + [H] (hydrogen atom)", "bond_dissociation_enthalpy_ev": 3.768}
{"bond": "C-C", "radicals_formed": "[CH3] (methyl radical) + [CH2]c1ccc(C(=O)O)nc1", "bond_dissociation_enthalpy_ev": 3.369}

## CCc1ccc(C(=O)OC)nc1

{"bond": "C-H", "radicals_formed": "CCc1c[c]c(C(=O)OC)nc1 + [H] (hydrogen atom)", "bond_dissociation_enthalpy_ev": 4.968}
{"bond": "C-H", "radicals_formed": "CCc1[c]cc(C(=O)OC)nc1 + [H] (hydrogen atom)", "bond_dissociation_enthalpy_ev": 4.863}
{"bond": "C-H", "radicals_formed": "CCc1[c]nc(C(=O)OC)cc1 + [H] (hydrogen atom)", "bond_dissociation_enthalpy_ev": 4.635}
{"bond": "C-C", "radicals_formed": "[CH2]C (ethyl radical) + COC(=O)c1cc[c]cn1", "bond_dissociation_enthalpy_ev": 4.490}
{"bond": "C-H", "radicals_formed": "[CH2]Cc1ccc(C(=O)OC)nc1 + [H] (hydrogen atom)", "bond_dissociation_enthalpy_ev": 4.414}
{"bond": "C-C", "radicals_formed": "CCc1cc[c]nc1 + CO[C]=O", "bond_dissociation_enthalpy_ev": 4.367}
{"bond": "C-O", "radicals_formed": "CCc1ccc([C]=O)nc1 + C[O] (methoxy radical)", "bond_dissociation_enthalpy_ev": 4.348}
{"bond": "C-H", "radicals_formed": "[CH2]OC(=O)c1ccc(CC)cn1 + [H] (hydrogen atom)", "bond_dissociation_enthalpy_ev": 4.293}
{"bond": "C-O", "radicals_formed": "CCc1ccc(C([O])=O)nc1 + [CH3] (methyl radical)", "bond_dissociation_enthalpy_ev": 3.781}
{"bond": "C-H", "radicals_formed": "C[CH]c1ccc(C(=O)OC)nc1 + [H] (hydrogen atom)", "bond_dissociation_enthalpy_ev": 3.758}
{"bond": "C-C", "radicals_formed": "[CH3] (methyl radical) + [CH2]c1ccc(C(=O)OC)nc1", "bond_dissociation_enthalpy_ev": 3.350}